Computed positions (Å), a relaxed molecule. Atoms in no particular order

25
C13H12
H 0.362 0.129 -2.989
H -0.272 -1.149 3.065
H -1.369 1.861 -3.182
H -4.739 0.493 1.040
H -2.301 -0.299 -2.403
C 2.763 -0.588 0.760
C 1.482 -0.634 0.202
H -0.654 1.160 -0.257
C 0.582 -0.981 2.424
C -3.202 0.482 -0.628
H 2.123 -0.927 -1.853
H 3.949 -0.659 2.542
C 0.393 -0.850 1.052
C -0.779 0.871 -1.290
C -2.207 0.484 -1.663
C 1.329 -0.495 -1.255
C -4.015 0.488 0.263
H 2.001 -1.004 4.035
H -1.990 2.689 -1.676
H 3.616 -0.441 0.109
C -1.615 1.787 -2.133
C 2.951 -0.710 2.130
H -0.603 -0.938 0.640
C 0.337 0.134 -1.904
C 1.859 -0.903 2.968

Bonds of each atom but hydrogen, with their lengths:
C6: C7 1.398, H20 1.083, C22 1.388
C7: C6 1.398, C13 1.398, C16 1.472
C9: H2 1.081, C13 1.391, C25 1.390
C10: C15 1.436, C17 1.206
C13: C7 1.398, C9 1.391, H23 1.081
C14: H8 1.080, C15 1.526, C21 1.500, C24 1.472
C15: H5 1.081, C10 1.436, C14 1.526, C21 1.506
C16: C7 1.472, H11 1.084, C24 1.342
C17: H4 1.062, C10 1.206
C21: H3 1.080, C14 1.500, C15 1.506, H19 1.078
C22: C6 1.388, H12 1.081, C25 1.390
C24: H1 1.085, C14 1.472, C16 1.342
C25: C9 1.390, H18 1.081, C22 1.390

Double bond: C16=C24
Triple bond: C10#C17
Aromatic bonds: C6:C7, C6:C22, C7:C13, C9:C13, C9:C25, C22:C25

SMILES: C#C[C@H]1C[C@@H]1/C=C\c1ccccc1

Atoms in the order of the SMILES: C17, C10, C15, C21, C14, C24, C16, C7, C6, C22, C25, C9, C13